Computed conformers (gas phase, atoms numbered as in the SMILES, hydrogens last, ±0.1 kcal/mol):

CC(=O)N[C@@H]1C[C@@]2(C(=O)O)CCCO[C@H]2[C@@H]1C(N)=O

conformer,shape,energy above the lowest (kcal/mol)
1,C1-C2-N4-C5 175°; C2-N4-C5-C6 -151°; C6-C7-C8-O9 0°; C7-C8-O10-H27 175°; C15-C16-C17-N18 160°; hydrogen bond N4-H···O9 2.04 Å; hydrogen bond N18-H···O3 2.16 Å,0.00
2,C1-C2-N4-C5 178°; C2-N4-C5-C6 -153°; C6-C7-C8-O9 1°; C7-C8-O10-H27 175°; C15-C16-C17-N18 159°; hydrogen bond N4-H···O9 2.05 Å; hydrogen bond N18-H···O3 2.18 Å,0.01
3,C1-C2-N4-C5 179°; C2-N4-C5-C6 -113°; C6-C7-C8-O9 -138°; C7-C8-O10-H27 178°; C15-C16-C17-N18 85°; C6 on C7 axial; C8 on C7 equatorial; C16 on C15 equatorial; hydrogen bond N4-H···O19 2.17 Å,1.25
4,C1-C2-N4-C5 -171°; C2-N4-C5-C6 -69°; C6-C7-C8-O9 -138°; C7-C8-O10-H27 177°; C15-C16-C17-N18 63°; hydrogen bond N4-H···O19 2.06 Å; hydrogen bond N18-H···O14 2.22 Å,1.37
5,C1-C2-N4-C5 179°; C2-N4-C5-C6 -138°; C6-C7-C8-O9 -68°; C7-C8-O10-H27 -177°; C15-C16-C17-N18 -172°; hydrogen bond N4-H···O9 2.00 Å; hydrogen bond N18-H···O3 2.08 Å,1.74

CC(=O)N[C@@H]1C[C@@]2(C(=O)O)CCCO[C@H]2[C@H]1C(N)=O

conformer,shape,energy above the lowest (kcal/mol)
1,C1-C2-N4-C5 180°; C2-N4-C5-C6 -145°; C6-C7-C8-O9 -11°; C7-C8-O10-H27 177°; C15-C16-C17-N18 139°; hydrogen bond N4-H···O9 2.25 Å; hydrogen bond N18-H···O3 1.91 Å,0.00
2,C1-C2-N4-C5 -170°; C2-N4-C5-C6 -73°; C6-C7-C8-O9 112°; C7-C8-O10-H27 179°; C15-C16-C17-N18 11°; hydrogen bond N4-H···O19 2.12 Å; hydrogen bond N18-H···O14 1.95 Å,0.19
3,C1-C2-N4-C5 -170°; C2-N4-C5-C6 -72°; C6-C7-C8-O9 -107°; C7-C8-O10-H27 -176°; C15-C16-C17-N18 12°; hydrogen bond N4-H···O19 2.12 Å; hydrogen bond N18-H···O14 1.95 Å,0.22
4,C1-C2-N4-C5 -177°; C2-N4-C5-C6 -169°; C6-C7-C8-O9 -61°; C7-C8-O10-H27 -177°; C15-C16-C17-N18 -101°; hydrogen bond N4-H···O9 2.07 Å,2.14
5,C1-C2-N4-C5 -179°; C2-N4-C5-C6 -167°; C6-C7-C8-O9 -60°; C7-C8-O10-H27 -177°; C15-C16-C17-N18 -103°; hydrogen bond N4-H···O9 2.08 Å,2.16

CC(=O)N[C@@H]1C[C@@]2(Cl)CSCC[C@@H]2CO1

conformer,shape,energy above the lowest (kcal/mol)
1,C1-C2-N4-C5 12°; C2-N4-C5-C6 -165°,0.00
2,C1-C2-N4-C5 -179°; C2-N4-C5-C6 -78°,0.13
3,C1-C2-N4-C5 -176°; C2-N4-C5-C6 -87°,0.17
4,C1-C2-N4-C5 18°; C2-N4-C5-C6 -168°,1.00

CC(=O)N[C@@H]1C[C@]2(Cl)CSCC[C@@H]2CO1

conformer,shape,energy above the lowest (kcal/mol)
1,C1-C2-N4-C5 -170°; C2-N4-C5-C6 -149°,0.00
2,C1-C2-N4-C5 18°; C2-N4-C5-C6 -167°,0.27
3,C1-C2-N4-C5 -177°; C2-N4-C5-C6 -77°,0.61
4,C1-C2-N4-C5 169°; C2-N4-C5-C6 65°,3.28

CC(=O)N[C@@H]1C[C@]2(Cl)CSCC[C@H]2CO1

conformer,shape,energy above the lowest (kcal/mol)
1,C1-C2-N4-C5 18°; C2-N4-C5-C6 -166°; N4 on C5 equatorial; Cl8 on C7 axial; C9 on C7 equatorial; C12 on C13 equatorial; C6 on C7 equatorial; Cl8 on C7 axial; C14 on C13 equatorial,0.00
2,C1-C2-N4-C5 -174°; C2-N4-C5-C6 -80°; N4 on C5 equatorial; Cl8 on C7 axial; C9 on C7 equatorial; C12 on C13 equatorial; C6 on C7 equatorial; Cl8 on C7 axial; C14 on C13 equatorial,0.24
3,C1-C2-N4-C5 166°; C2-N4-C5-C6 55°; N4 on C5 equatorial; Cl8 on C7 axial; C9 on C7 equatorial; C12 on C13 equatorial; C6 on C7 equatorial; Cl8 on C7 axial; C14 on C13 equatorial,1.08
4,C1-C2-N4-C5 -14°; C2-N4-C5-C6 70°; N4 on C5 equatorial; Cl8 on C7 axial; C9 on C7 equatorial; C12 on C13 equatorial; C6 on C7 equatorial; Cl8 on C7 axial; C14 on C13 equatorial,3.53

CC(=O)N[C@@H]1C[C@@H]2[C@H](C(F)(F)F)CCCSC[C@@]2(C)N1

conformer,shape,energy above the lowest (kcal/mol)
1,C1-C2-N4-C5 -175°; C2-N4-C5-C6 -70°; C7-C8-C9-F10 45°,0.00
2,C1-C2-N4-C5 -178°; C2-N4-C5-C6 -79°; C7-C8-C9-F10 -180°,0.62
3,C1-C2-N4-C5 -178°; C2-N4-C5-C6 -86°; C7-C8-C9-F10 -64°,0.69
4,C1-C2-N4-C5 177°; C2-N4-C5-C6 65°; C7-C8-C9-F10 -68°; hydrogen bond N20-H···O3 2.17 Å,1.74